## Calculated isomers (isolated molecules, 298.15 K, machine-learned potential, ±0.3 kcal/mol)

### C7H14S

isomer: relative enthalpy (kcal/mol)
- CC(C)(C)/C=C/CS: 0.0
- CCCSCC1CC1: 12.9

### C13H22N6O3

- CN[C@H](O)Cc1nncc(NN)c1C(=O)O[C@@H]1CCCNC1: 0.0
- CN[C@H](O)Cc1nncc(NN)c1C(=O)O[C@H]1CCCNC1: 1.9